# Tautomeric equilibria, computed (isolated molecules, 298.15 K, ±0.7 kcal/mol)

| tautomer A | tautomer B | ΔH (A to B) (kcal/mol) | ΔG (A to B) (kcal/mol) |
| --- | --- | --- | --- |
| O=C(COS(=O)(=O)O)OCc1ccccc1 | O=S(=O)(O)OC=C(O)OCc1ccccc1 | 29.9 | 29.3 |